## Geometry (computed, gas phase, Å, at the energy minimum)

### C=C[C@H](OC/C=C/C(C)C)[S@@](C)=O, C10H18O2S

31
C=C[C@H](OC/C=C/C(C)C)[S@@](C)=O
C -1.1787 3.2763 2.2348
C -1.4406 2.6262 1.1027
C -0.5887 1.5230 0.5629
O 0.5085 1.2397 1.3703
C 0.5614 -0.1173 1.8472
C 0.7519 -1.0856 0.7317
C -0.1473 -2.0189 0.4184
C -0.0839 -2.9456 -0.7611
C 1.2012 -2.8108 -1.5644
C -1.2993 -2.6880 -1.6552
S -0.0593 1.9751 -1.1603
C 1.1952 3.1570 -0.6711
O 0.6599 0.8074 -1.7276
H -0.3149 3.0201 2.8305
H -1.8283 4.0659 2.5819
H -2.3073 2.8850 0.5054
H -1.1880 0.6264 0.3720
H -0.3497 -0.3424 2.4093
H 1.4045 -0.1188 2.5354
H 1.6361 -0.9417 0.1252
H -1.0411 -2.1026 1.0340
H -0.1583 -3.9705 -0.3817
H 1.2936 -1.8004 -1.9648
H 1.1938 -3.5098 -2.4002
H 2.0792 -3.0224 -0.9544
H -2.2318 -2.7817 -1.0976
H -1.3260 -3.3973 -2.4822
H -1.2437 -1.6804 -2.0691
H 1.9276 2.6365 -0.0598
H 1.6432 3.5222 -1.5912
H 0.7311 3.9733 -0.1211

Rotational constants (GHz): 1.069, 0.425, 0.371

### C=C[C@H](OC/C=C\C(C)C)[S@](C)=O, C10H18O2S

31
C=C[C@H](OC/C=C\C(C)C)[S@](C)=O
C 1.4321 3.8069 -0.5847
C 1.4757 2.6655 0.1003
C 0.3632 1.6706 0.1093
O -0.5455 1.9351 -0.9123
C -1.2939 0.7882 -1.3692
C -0.4067 -0.2119 -2.0381
C -0.1305 -1.4385 -1.5813
C -0.6274 -2.0836 -0.3213
C 0.5588 -2.5668 0.5118
C -1.5481 -3.2554 -0.6592
S -0.5620 1.7754 1.7144
C 0.8224 1.3605 2.7866
O -1.4638 0.5933 1.7587
H 2.2607 4.4986 -0.5552
H 0.5763 4.0546 -1.1943
H 2.3438 2.4199 0.6979
H 0.7375 0.6410 0.0683
H -1.9967 1.2105 -2.0844
H -1.8510 0.3611 -0.5401
H 0.0512 0.1136 -2.9653
H 0.5281 -2.0616 -2.1828
H -1.1820 -1.3586 0.2746
H 1.2183 -1.7406 0.7800
H 1.1480 -3.2997 -0.0431
H 0.2125 -3.0360 1.4324
H -2.4188 -2.9216 -1.2220
H -1.0206 -3.9979 -1.2612
H -1.8939 -3.7442 0.2516
H 1.5177 2.1944 2.8452
H 1.3091 0.4575 2.4195
H 0.3856 1.1696 3.7638

Rotational constants (GHz): 0.952, 0.467, 0.388

### C=C[C@H](OC/C=C\C(C)C)[S@@](C)=O, C10H18O2S

31
C=C[C@H](OC/C=C\C(C)C)[S@@](C)=O
C -3.2817 3.2471 0.9377
C -2.7602 2.0363 0.7472
C -1.4399 1.7993 0.0956
O -1.3715 0.4981 -0.3945
C -0.5214 0.3568 -1.5513
C -0.4343 -1.0952 -1.8846
C 0.5521 -1.9021 -1.4824
C 1.7272 -1.5450 -0.6231
C 3.0307 -1.8004 -1.3771
C 1.6860 -2.3733 0.6612
S -0.0935 2.1214 1.3434
C -0.5297 0.7767 2.4484
O 1.1892 1.7174 0.7079
H -4.2282 3.3752 1.4412
H -2.7764 4.1393 0.5920
H -3.2685 1.1446 1.0918
H -1.2335 2.5401 -0.6834
H 0.4546 0.7820 -1.3333
H -0.9775 0.9138 -2.3754
H -1.2439 -1.5091 -2.4729
H 0.5064 -2.9455 -1.7861
H 1.6788 -0.4921 -0.3438
H 3.0910 -1.1911 -2.2780
H 3.8890 -1.5670 -0.7473
H 3.1043 -2.8490 -1.6726
H 0.7674 -2.1895 1.2177
H 2.5319 -2.1245 1.3021
H 1.7352 -3.4402 0.4343
H -0.5863 -0.1392 1.8638
H 0.2754 0.7212 3.1761
H -1.4727 0.9938 2.9456

Rotational constants (GHz): 1.173, 0.400, 0.349

### C=C[C@H](OC/C=C/C(C)C)c1ccc(C#N)cc1, C16H19NO

37
C=C[C@H](OC/C=C/C(C)C)c1ccc(C#N)cc1
C 0.0818 1.6146 4.0938
C -0.3232 1.7608 2.8350
C -0.0424 0.7867 1.7291
O 0.6706 -0.3100 2.2622
C 0.9113 -1.3517 1.3185
C -0.3478 -1.9534 0.7811
C -0.6571 -1.9586 -0.5160
C -1.8982 -2.5470 -1.1134
C -1.5396 -3.6163 -2.1428
C -2.7419 -1.4473 -1.7566
C 0.7277 1.4652 0.6118
C 2.0475 1.8648 0.8268
C 2.7705 2.4745 -0.1847
C 2.1684 2.6979 -1.4273
C 2.9126 3.3241 -2.4819
N 3.5118 3.8260 -3.3368
C 0.8486 2.3078 -1.6491
C 0.1380 1.6881 -0.6280
H 0.6456 0.7462 4.3995
H -0.1516 2.3634 4.8361
H -0.8880 2.6362 2.5360
H -0.9970 0.4434 1.3115
H 1.4885 -2.0894 1.8737
H 1.5276 -0.9833 0.4924
H -1.0272 -2.3940 1.5044
H 0.0348 -1.4963 -1.2186
H -2.4773 -3.0098 -0.3104
H -0.9621 -4.4211 -1.6909
H -2.4393 -4.0429 -2.5858
H -0.9429 -3.1833 -2.9476
H -3.0453 -0.7027 -1.0211
H -2.1737 -0.9411 -2.5395
H -3.6397 -1.8643 -2.2126
H 2.5010 1.6858 1.7922
H 3.7941 2.7812 -0.0256
H 0.3940 2.4812 -2.6137
H -0.8802 1.3646 -0.8016

Rotational constants (GHz): 0.445, 0.272, 0.192

### C=C[C@H](OC/C=C\C(C)C)c1ccc(C#N)cc1, C16H19NO

37
C=C[C@H](OC/C=C\C(C)C)c1ccc(C#N)cc1
C 0.1086 -2.5092 0.3951
C 0.9456 -1.7328 -0.2906
C 0.8653 -0.2325 -0.3170
O 0.7528 0.2330 -1.6498
C -0.5534 0.0461 -2.1956
C -1.5175 1.0540 -1.6512
C -2.5963 0.8065 -0.9020
C -3.1052 -0.5211 -0.4238
C -4.4538 -0.8366 -1.0694
C -3.2359 -0.5036 1.0986
C 2.0937 0.3959 0.3052
C 2.4711 0.0194 1.5957
C 3.5736 0.5930 2.2071
C 4.3200 1.5541 1.5211
C 5.4620 2.1539 2.1484
N 6.3822 2.6389 2.6581
C 3.9547 1.9303 0.2294
C 2.8441 1.3525 -0.3732
H 0.2061 -3.5853 0.3932
H -0.6938 -2.0832 0.9846
H 1.7469 -2.1641 -0.8803
H -0.0121 0.0872 0.2608
H -0.8895 -0.9783 -2.0266
H -0.4290 0.1876 -3.2679
H -1.2821 2.0843 -1.8924
H -3.1962 1.6579 -0.5893
H -2.3988 -1.3053 -0.7006
H -4.8439 -1.7857 -0.7015
H -5.1816 -0.0590 -0.8315
H -4.3667 -0.8957 -2.1532
H -3.9485 0.2617 1.4104
H -3.5929 -1.4651 1.4678
H -2.2821 -0.2829 1.5785
H 1.8985 -0.7326 2.1217
H 3.8627 0.3031 3.2067
H 4.5386 2.6727 -0.2952
H 2.5529 1.6409 -1.3709

Rotational constants (GHz): 0.944, 0.173, 0.167

### C=C[C@H](OC/C=C/C(C)C)c1ccc(F)cc1, C15H19FO

36
C=C[C@H](OC/C=C/C(C)C)c1ccc(F)cc1
C 2.4277 -1.1057 -3.1776
C 1.5334 -1.4889 -2.2701
C 1.0312 -0.6326 -1.1454
O 1.6653 0.6300 -1.2290
C 1.2032 1.5705 -0.2643
C -0.2449 1.9073 -0.4336
C -1.1497 1.7019 0.5245
C -2.6244 1.9720 0.4463
C -3.3883 0.6667 0.6781
C -3.0593 2.6260 -0.8558
C 1.2789 -1.3026 0.1916
C 2.5869 -1.5180 0.6268
C 2.8371 -2.1191 1.8523
C 1.7577 -2.5078 2.6295
F 1.9942 -3.0911 3.8171
C 0.4501 -2.3146 2.2300
C 0.2205 -1.7009 1.0004
H 2.7465 -1.7850 -3.9545
H 2.8484 -0.1120 -3.1577
H 1.1185 -2.4898 -2.2960
H -0.0536 -0.5099 -1.2577
H 1.8274 2.4489 -0.4228
H 1.3828 1.1979 0.7489
H -0.5341 2.3205 -1.3934
H -0.8066 1.2669 1.4611
H -2.8738 2.6481 1.2710
H -3.0902 0.1935 1.6140
H -3.1894 -0.0341 -0.1347
H -4.4625 0.8467 0.7152
H -4.1314 2.8187 -0.8393
H -2.5465 3.5728 -1.0201
H -2.8507 1.9744 -1.7057
H 3.4095 -1.2054 -0.0024
H 3.8417 -2.2910 2.2091
H -0.3595 -2.6300 2.8710
H -0.7963 -1.5243 0.6732

Rotational constants (GHz): 0.546, 0.297, 0.220